Computed positions (Å), relaxed molecules. Atoms in the order of the SMILES, hydrogens last

O=CC[C@H](CCF)[C@H]1CO1

21
O=CC[C@H](CCF)[C@H]1CO1
O -0.703 -2.432 -1.077
C -1.705 -1.770 -0.943
C -1.757 -0.369 -0.403
C -0.427 0.266 -0.008
C 0.526 0.412 -1.195
C 1.765 1.207 -0.863
F 1.408 2.482 -0.426
C 0.206 -0.489 1.130
C 0.773 0.215 2.280
O -0.508 -0.416 2.370
H -2.687 -2.191 -1.224
H -2.269 0.241 -1.154
H -2.428 -0.392 0.461
H -0.656 1.267 0.366
H 0.837 -0.571 -1.550
H 0.003 0.905 -2.017
H 2.342 0.745 -0.063
H 2.400 1.330 -1.738
H 0.579 -1.481 0.900
H 1.551 -0.254 2.867
H 0.750 1.298 2.290

Double bond: O1=C2

C=C[C@H](OC/C=C/S)P(C)C

26
C=C[C@H](OC/C=C/S)P(C)C
C -0.575 0.894 2.487
C 0.692 0.639 2.165
C 1.149 0.226 0.799
O 0.152 0.402 -0.189
C 0.062 1.737 -0.642
C -1.134 1.897 -1.520
C -1.988 0.911 -1.789
S -3.316 1.119 -2.925
P 1.720 -1.549 0.848
C 0.084 -2.377 0.873
C 2.142 -1.753 -0.926
H -0.848 1.165 3.496
H -1.359 0.840 1.744
H 1.469 0.689 2.920
H 2.045 0.805 0.528
H 0.973 2.002 -1.195
H -0.011 2.423 0.210
H -1.284 2.884 -1.944
H -1.847 -0.073 -1.370
H -4.120 0.194 -2.393
H -0.419 -2.163 1.815
H 0.238 -3.453 0.806
H -0.545 -2.048 0.047
H 1.331 -1.416 -1.570
H 3.046 -1.189 -1.155
H 2.347 -2.804 -1.121

Double bonds: C1=C2, C6=C7

O=c1cc(-c2ccco2)cc[nH]1

19
O=c1cc(-c2ccco2)cc[nH]1
O -1.769 -2.839 -1.945
C -1.519 -1.724 -1.514
C -0.428 -1.382 -0.627
C -0.224 -0.104 -0.193
C 0.875 0.224 0.699
C 1.283 1.391 1.273
C 2.433 1.077 2.057
C 2.637 -0.254 1.900
O 1.701 -0.791 1.079
C -1.103 0.948 -0.614
C -2.125 0.641 -1.442
N -2.318 -0.639 -1.869
H 0.218 -2.190 -0.325
H 0.824 2.356 1.153
H 3.025 1.746 2.654
H 3.368 -0.940 2.286
H -0.963 1.964 -0.284
H -2.829 1.374 -1.805
H -3.083 -0.861 -2.485

Double bond: O1=C2
Aromatic bonds: C2:C3, C2:N12, C3:C4, C4:C10, C5:C6, C5:O9, C6:C7, C7:C8, C8:O9, C10:C11, C11:N12

O=C(O)C[C@H](Br)CCc1ccc([N+](=O)[O-])cc1

29
O=C(O)C[C@H](Br)CCc1ccc([N+](=O)[O-])cc1
O 0.379 0.206 2.801
C -0.534 -0.197 2.128
O -0.772 -1.503 1.919
C -1.567 0.658 1.442
C -1.165 2.121 1.382
Br -2.678 3.100 0.600
C 0.110 2.460 0.623
C 0.190 1.999 -0.834
C 0.432 0.521 -1.020
C 1.534 -0.098 -0.425
C 1.759 -1.458 -0.578
C 0.869 -2.195 -1.343
N 1.087 -3.637 -1.494
O 2.018 -4.137 -0.878
O 0.323 -4.254 -2.221
C -0.224 -1.614 -1.966
C -0.432 -0.251 -1.797
H -0.090 -1.990 2.399
H -2.495 0.555 2.008
H -1.763 0.248 0.454
H -1.090 2.522 2.388
H 0.225 3.544 0.652
H 0.936 2.040 1.198
H 1.012 2.541 -1.306
H -0.718 2.291 -1.363
H 2.221 0.483 0.174
H 2.603 -1.948 -0.119
H -0.890 -2.222 -2.556
H -1.286 0.218 -2.269

Double bonds: O1=C2, N13=O14
Aromatic bonds: C9:C10, C9:C17, C10:C11, C11:C12, C12:C16, C16:C17

C=C(C)/C=C/C=C/c1cccs1

24
C=C(C)/C=C/C=C/c1cccs1
C -0.422 2.438 3.877
C -0.850 2.097 2.650
C -2.078 2.712 2.048
C -0.108 1.110 1.878
C -0.434 0.683 0.640
C 0.340 -0.298 -0.079
C 0.026 -0.740 -1.313
C 0.769 -1.721 -2.073
C 0.468 -2.186 -3.330
C 1.393 -3.151 -3.808
C 2.386 -3.406 -2.907
S 2.202 -2.479 -1.478
H 0.465 1.989 4.301
H -0.950 3.167 4.475
H -1.839 3.232 1.120
H -2.527 3.425 2.736
H -2.820 1.948 1.812
H 0.775 0.696 2.352
H -1.311 1.082 0.143
H 1.220 -0.691 0.423
H -0.854 -0.342 -1.806
H -0.392 -1.841 -3.885
H 1.325 -3.633 -4.771
H 3.214 -4.088 -3.004

Double bonds: C1=C2, C4=C5, C6=C7
Aromatic bonds: C8:C9, C8:S12, C9:C10, C10:C11, C11:S12

NCC/C(=N/O)c1ccco1

21
NCC/C(=N/O)c1ccco1
N 0.857 2.590 0.995
C -0.455 2.121 0.571
C -0.499 1.440 -0.805
C 0.328 0.188 -0.842
N 1.468 0.294 -1.430
O 2.209 -0.895 -1.383
C -0.180 -1.005 -0.185
C 0.300 -2.256 0.090
C -0.737 -2.944 0.785
C -1.770 -2.071 0.883
O -1.456 -0.889 0.304
H 1.511 1.818 1.020
H 1.227 3.245 0.318
H -0.833 1.435 1.328
H -1.131 2.975 0.554
H -0.103 2.119 -1.560
H -1.532 1.204 -1.061
H 2.995 -0.656 -1.878
H 1.270 -2.625 -0.177
H -0.717 -3.952 1.159
H -2.751 -2.135 1.316

Double bond: C4=N5
Aromatic bonds: C7:C8, C7:O11, C8:C9, C9:C10, C10:O11

NC1=C[C@H]1OC(F)(F)F

13
NC1=C[C@H]1OC(F)(F)F
N -0.197 0.728 -1.979
C 0.257 0.987 -0.731
C 0.644 1.781 0.233
C 0.768 0.342 0.473
O -0.192 -0.263 1.394
C -0.530 -1.509 1.085
F 0.512 -2.353 1.070
F -1.406 -1.956 1.968
F -1.097 -1.607 -0.138
H -0.693 1.470 -2.440
H -0.595 -0.185 -2.107
H 0.821 2.759 0.636
H 1.708 -0.194 0.537

Double bond: C2=C3

CC(=O)O/N=C\Cc1ccccc1

24
CC(=O)O/N=C\Cc1ccccc1
C -2.516 0.709 -3.161
C -1.513 1.532 -2.413
O -1.550 2.721 -2.280
O -0.457 0.881 -1.825
N -0.490 -0.524 -1.988
C 0.499 -1.059 -1.384
C 1.568 -0.374 -0.586
C 1.177 -0.316 0.875
C 0.408 0.745 1.355
C 0.025 0.784 2.691
C 0.401 -0.237 3.558
C 1.166 -1.296 3.085
C 1.552 -1.334 1.749
H -2.033 0.170 -3.971
H -2.959 -0.035 -2.504
H -3.272 1.383 -3.545
H 0.503 -2.140 -1.460
H 2.493 -0.940 -0.693
H 1.726 0.629 -0.973
H 0.112 1.535 0.680
H -0.564 1.614 3.054
H 0.103 -0.203 4.597
H 1.466 -2.090 3.754
H 2.154 -2.156 1.386

Double bonds: C2=O3, N5=C6
Aromatic bonds: C8:C9, C8:C13, C9:C10, C10:C11, C11:C12, C12:C13